Computed geometry (gas phase, Å, at the energy minimum)

23
C6H11BrN2O3
H -2.363 -0.681 1.536
H -1.895 -2.236 0.849
H 0.009 -1.151 2.004
H 1.206 -1.548 -2.089
C -0.268 -0.852 0.992
O 1.401 0.757 1.352
C 0.615 -1.620 -0.008
H 1.717 1.639 1.106
O 1.342 2.939 -0.292
H -2.108 -0.842 -0.197
H -0.488 -1.189 -1.827
C 0.109 0.631 0.896
H -1.094 0.994 -0.871
C -1.746 -1.159 0.781
C 0.513 -1.046 -1.418
H 1.654 -1.573 0.320
Br -1.102 1.743 2.018
O -0.581 3.269 -1.238
N 0.246 2.562 -0.706
H 0.317 -2.670 -0.010
H 1.767 0.544 -1.170
N 0.808 0.392 -1.468
C -0.059 1.098 -0.560

Structure: C[C@H]1CCN[C@H]([N+](=O)[O-])[C@@]1(O)Br

29
C9H15N3OS
H -1.527 3.478 -0.823
C 1.699 -1.777 -1.769
N -1.581 -0.218 1.671
H -0.507 -1.780 -2.027
C -0.433 0.073 0.878
H -3.096 0.329 0.524
H -1.011 4.499 0.522
O -0.592 1.228 0.142
N -2.746 -0.534 0.918
H 1.741 0.400 -0.344
H -1.846 2.313 1.383
C 0.200 -0.998 -0.083
H 3.512 -1.264 -0.589
H 0.193 3.663 -0.465
H 1.620 -2.836 -2.004
C -0.062 -2.320 0.501
S 1.153 0.011 1.910
H -0.117 2.476 1.707
C 2.487 -1.584 -0.420
H 0.212 -0.161 -2.060
C -0.797 3.581 -0.022
C -0.865 2.402 0.915
N -0.329 -3.373 0.900
C 1.614 -0.529 0.213
H -2.516 -1.153 0.142
C 0.269 -1.147 -1.604
H -1.395 -0.979 2.310
H 2.496 -2.504 0.161
H 2.226 -1.297 -2.590

Structure: CCO[C@]1(NN)S[C@H]2CCC[C@@]21C#N

29
C9H15N3OS
H 0.075 2.174 2.455
H 3.965 -1.487 -1.949
C -0.190 -0.092 -0.783
H -1.413 0.648 -3.128
N -1.374 -0.325 -2.851
C -0.435 0.062 0.749
H -0.477 -0.699 -3.148
H -1.766 -1.266 -1.159
H 2.536 -2.240 -2.670
C 2.930 -1.772 -1.770
C -1.612 0.767 2.699
C 2.124 -0.552 -1.401
H -1.278 -1.375 2.207
H 2.147 0.195 -2.199
H 2.500 -0.095 -0.490
H 2.906 -2.497 -0.959
N 1.830 -0.234 2.041
C -1.523 -0.445 1.701
O 0.769 -0.990 -1.224
H -1.116 0.520 3.634
H -1.503 2.920 2.158
N -1.443 -0.345 -1.431
H -1.862 1.495 0.202
C -0.916 2.013 2.035
C -0.852 1.519 0.611
C 0.854 -0.070 1.441
H -2.653 0.985 2.925
S 0.231 1.753 -0.853
H -2.456 -0.567 1.154

Structure: CCO[C@]1(NN)S[C@@H]2CCC[C@]21C#N

16
C4H7BO3S
B 0.298 -1.312 -1.080
H -1.595 -1.075 -0.720
H -1.948 2.592 -0.016
H 0.440 0.301 2.151
S -1.675 0.502 1.042
C 2.025 -0.155 0.207
O 3.123 0.209 0.206
O -1.017 -1.548 -1.334
O 1.242 -1.730 -1.971
H -0.513 2.606 1.026
H -0.452 1.809 -0.567
H -0.375 -1.236 1.896
C 0.770 -0.566 0.197
H 0.842 -2.123 -2.749
C -1.075 2.025 0.298
C -0.089 -0.301 1.413

Structure: CSCC(=C=O)B(O)O